Calculated positions (Å) and forces (eV/Å, ±0.009), one bond to hydrogen stretched or pressed. Atoms in the order of the SMILES, hydrogens last

| molecule | bond | relaxed length (Å) | length (Å) | force on H, away from its neighbour (eV/Å) | energy above the relaxed shape (eV) |
| --- | --- | --- | --- | --- | --- |
| CC[C@H](O)/C=C/C(=O)c1ccc(F)cc1 | C5–H23 | 1.09 | 1.19 | -2.75 | 0.16 |

## CC[C@H](O)/C=C/C(=O)c1ccc(F)cc1

atom x y z Fx Fy Fz
C1 2.63 -3.98 1.14 -0.02 0.00 0.02
C2 2.08 -2.90 0.22 0.00 0.01 0.00
C3 2.03 -1.52 0.89 0.10 -0.01 -0.09
O4 1.18 -1.51 2.02 -0.05 0.03 -0.01
C5 1.56 -0.49 -0.08 1.36 0.24 -2.06
C6 0.48 0.27 0.10 0.07 0.04 -0.15
C7 0.10 1.27 -0.94 0.01 0.02 -0.03
O8 0.85 1.54 -1.86 -0.02 0.01 0.00
C9 -1.24 1.93 -0.83 -0.02 0.02 0.01
C10 -1.48 3.03 -1.66 0.01 -0.02 0.01
C11 -2.70 3.69 -1.62 0.00 0.01 -0.01
C12 -3.68 3.22 -0.76 -0.04 0.01 0.00
F13 -4.86 3.84 -0.72 0.03 -0.01 0.00
C14 -3.47 2.13 0.07 -0.03 0.00 0.01
C15 -2.24 1.49 0.03 0.04 -0.02 0.00
H16 1.99 -4.14 2.00 0.01 0.00 -0.01
H17 3.63 -3.72 1.49 0.00 0.01 0.00
H18 2.71 -4.93 0.62 0.00 -0.01 -0.01
H19 2.70 -2.82 -0.68 -0.01 0.00 0.01
H20 1.07 -3.15 -0.10 0.00 0.00 0.00
H21 3.05 -1.26 1.19 0.00 0.00 0.00
H22 1.53 -2.13 2.66 0.01 -0.02 0.01
H23 2.20 -0.36 -1.08 -1.49 -0.28 2.29
H24 -0.11 0.17 1.00 0.01 -0.02 0.02
H25 -0.70 3.36 -2.33 0.00 0.00 0.00
H26 -2.91 4.55 -2.24 0.00 0.01 0.00
H27 -4.27 1.79 0.72 0.01 0.01 -0.01
H28 -2.08 0.63 0.66 0.00 0.00 0.00